# Conformers, calculated (isolated molecules, atoms numbered as in the SMILES, hydrogens last, machine-learned potential, ±0.4 kJ/mol)

## CC(=O)NNC(N)=O

| conformer | shape | relative energy (kJ/mol) |
| --- | --- | --- |
| 1 | C1-C2-N4-N5 -174°; C2-N4-N5-C6 129°; N4-N5-C6-N7 -167°; N5-C6-N7-H14 -164° | 0.0 |
| 2 | C1-C2-N4-N5 13°; C2-N4-N5-C6 -115°; N4-N5-C6-N7 18°; N5-C6-N7-H14 -18° | 0.2 |
| 3 | C1-C2-N4-N5 -172°; C2-N4-N5-C6 125°; N4-N5-C6-N7 -167°; N5-C6-N7-H14 -23° | 0.2 |
| 4 | C1-C2-N4-N5 177°; C2-N4-N5-C6 -79°; N4-N5-C6-N7 29°; N5-C6-N7-H14 169°; hydrogen bond N7-H···O3 2.13 Å | 4.5 |

15
CC(=O)NNC(N)=O conformer 1, 0.0 kJ/mol
C -1.9501 -1.4357 -1.2651
C -1.4049 -0.4050 -0.3189
O -2.0123 0.0058 0.6579
N -0.1921 0.1119 -0.6572
N 0.3971 0.9690 0.2792
C 1.7076 0.6319 0.5836
N 2.2021 1.2812 1.6823
O 2.3464 -0.1533 -0.0903
H -2.8288 -1.0261 -1.7583
H -2.2613 -2.3023 -0.6878
H -1.2256 -1.7349 -2.0186
H 0.4944 -0.4253 -1.1664
H -0.2522 1.0906 1.0505
H 3.2018 1.2391 1.7658
H 1.7780 2.1532 1.9434

15
CC(=O)NNC(N)=O conformer 2, 0.2 kJ/mol
C -1.1321 1.6432 -0.0395
C -0.1041 1.2963 0.9990
O -0.0313 1.8150 2.0907
N 0.7799 0.2833 0.6683
N 0.8998 -0.1819 -0.6210
C 0.5559 -1.4877 -0.9516
N -0.2362 -2.1166 -0.0407
O 0.8981 -1.9622 -2.0133
H -1.8399 2.3322 0.4070
H -1.6412 0.7499 -0.3958
H -0.6554 2.1097 -0.8997
H 1.5609 0.1679 1.2982
H 1.6282 0.2051 -1.1988
H -0.3009 -1.7587 0.8935
H -0.3818 -3.0956 -0.1964

15
CC(=O)NNC(N)=O conformer 3, 0.2 kJ/mol
C 0.2983 -2.0955 1.7064
C -0.4649 -1.1308 0.8453
O -1.6242 -0.8088 1.0541
N 0.2065 -0.6606 -0.2430
N -0.4187 0.3699 -0.9554
C 0.3751 1.5003 -1.0989
N -0.3121 2.6030 -1.5272
O 1.5710 1.4824 -0.8834
H 0.4425 -1.6418 2.6847
H -0.2980 -2.9945 1.8363
H 1.2645 -2.3570 1.2823
H 1.2118 -0.5693 -0.2456
H -1.3476 0.4992 -0.5658
H -1.1760 2.4598 -2.0187
H 0.2717 3.3440 -1.8711

15
CC(=O)NNC(N)=O conformer 4, 4.5 kJ/mol
C -0.5581 0.9138 2.1639
C 0.2882 0.3270 1.0646
O 1.3770 0.7690 0.7596
N -0.2894 -0.7361 0.4226
N 0.3324 -1.3524 -0.6428
C 0.3232 -0.8320 -1.9335
N 0.2246 0.5336 -1.9873
O 0.4082 -1.5662 -2.8937
H -0.9085 1.8949 1.8497
H 0.0719 1.0470 3.0388
H -1.4119 0.2921 2.4228
H -1.2876 -0.8490 0.5010
H 0.3326 -2.3569 -0.6087
H 0.3972 0.8878 -2.9123
H 0.7001 1.0273 -1.2449

## CC(=O)ONC(=O)NCN

| conformer | shape | relative energy (kJ/mol) |
| --- | --- | --- |
| 1 | C1-C2-O4-N5 178°; C2-O4-N5-C6 -107°; O4-N5-C6-O7 162°; N5-C6-N8-C9 -176°; C6-N8-C9-N10 -70° | 0.0 |
| 2 | C1-C2-O4-N5 -171°; C2-O4-N5-C6 79°; O4-N5-C6-O7 5°; N5-C6-N8-C9 -173°; C6-N8-C9-N10 67° | 2.6 |
| 3 | C1-C2-O4-N5 -179°; C2-O4-N5-C6 111°; O4-N5-C6-O7 -160°; N5-C6-N8-C9 -174°; C6-N8-C9-N10 76°; hydrogen bond N5-H···O3 2.05 Å | 4.4 |
| 4 | C1-C2-O4-N5 178°; C2-O4-N5-C6 -85°; O4-N5-C6-O7 156°; N5-C6-N8-C9 170°; C6-N8-C9-N10 -95° | 5.3 |
| 5 | C1-C2-O4-N5 177°; C2-O4-N5-C6 130°; O4-N5-C6-O7 157°; N5-C6-N8-C9 -171°; C6-N8-C9-N10 67° | 9.9 |

19
CC(=O)ONC(=O)NCN conformer 1, 0.0 kJ/mol
C -0.7281 -2.7460 -1.6041
C 0.2140 -2.2309 -0.5632
O 0.4508 -2.7308 0.5009
O 0.8006 -1.0729 -0.9826
N 1.6860 -0.5138 -0.0155
C 1.1645 0.6495 0.5987
O 1.6424 1.0224 1.6513
N 0.2026 1.3061 -0.0799
C -0.3121 2.5671 0.4479
N -1.1138 2.4682 1.6389
H -0.8093 -3.8228 -1.5034
H -1.7080 -2.3038 -1.4293
H -0.3964 -2.4738 -2.6010
H 1.8504 -1.2233 0.6947
H -0.1204 0.9358 -0.9539
H 0.5352 3.2120 0.6670
H -0.8984 3.0204 -0.3475
H -0.5551 2.0801 2.3873
H -1.9048 1.8564 1.4935

19
CC(=O)ONC(=O)NCN conformer 2, 2.6 kJ/mol
C -3.3672 0.4066 -1.3795
C -2.3543 0.6424 -0.3090
O -2.4428 0.3495 0.8503
O -1.2574 1.2732 -0.8282
N -0.1899 1.3467 0.0829
C 0.4915 0.0945 0.1368
O 0.2284 -0.8444 -0.5773
N 1.4816 0.1108 1.0680
C 2.3864 -1.0346 1.1447
N 3.2655 -1.2413 0.0233
H -4.3463 0.2915 -0.9286
H -3.3622 1.2176 -2.1016
H -3.0954 -0.5128 -1.8958
H -0.5899 1.5514 0.9953
H 1.8222 1.0117 1.3561
H 1.7682 -1.9200 1.2590
H 2.9770 -0.9068 2.0483
H 3.8635 -0.4414 -0.1303
H 2.7210 -1.3947 -0.8147

19
CC(=O)ONC(=O)NCN conformer 3, 4.4 kJ/mol
C 2.3650 -1.9798 -1.0941
C 0.9152 -2.0295 -0.7308
O 0.3709 -2.8450 -0.0401
O 0.2496 -0.9902 -1.3119
N -1.1379 -0.9668 -0.9861
C -1.4887 0.1227 -0.1585
O -2.5168 0.0650 0.4838
N -0.6790 1.2060 -0.2338
C -0.9089 2.2978 0.6819
N -0.4178 1.9710 2.0132
H 2.8474 -1.1984 -0.5090
H 2.8211 -2.9357 -0.8626
H 2.4852 -1.7402 -2.1470
H -1.3551 -1.8403 -0.5125
H 0.2474 1.0641 -0.5945
H -1.9765 2.5143 0.6479
H -0.3633 3.1628 0.3130
H -1.0588 1.3207 2.4510
H -0.3990 2.8014 2.5900

19
CC(=O)ONC(=O)NCN conformer 4, 5.3 kJ/mol
C -3.0090 -0.2006 -0.2148
C -1.7472 -0.5327 -0.9452
O -1.3208 -1.6221 -1.1990
O -1.1026 0.6212 -1.3149
N 0.1372 0.3861 -1.9687
C 1.2230 0.2105 -1.0742
O 2.1960 -0.4098 -1.4448
N 1.0989 0.8577 0.1095
C 2.0271 0.5997 1.1806
N 1.4779 -0.4012 2.0861
H -3.5486 0.5890 -0.7304
H -3.6176 -1.0937 -0.1340
H -2.7552 0.1563 0.7822
H 0.0479 -0.4617 -2.5197
H 0.1947 1.2262 0.3460
H 2.1786 1.5180 1.7443
H 2.9669 0.3166 0.7086
H 2.0272 -0.4439 2.9341
H 1.5257 -1.3156 1.6541

## CC(=O)ONC(=O)NOc1ccccc1

| conformer | shape | relative energy (kJ/mol) |
| --- | --- | --- |
| 1 | C1-C2-O4-N5 -172°; C2-O4-N5-C6 71°; O4-N5-C6-O7 14°; N5-C6-N8-O9 29°; C6-N8-O9-C10 -117° | 0.0 |
| 2 | C1-C2-O4-N5 -172°; C2-O4-N5-C6 69°; O4-N5-C6-O7 20°; N5-C6-N8-O9 -21°; C6-N8-O9-C10 110° | 1.1 |
| 3 | C1-C2-O4-N5 176°; C2-O4-N5-C6 -71°; O4-N5-C6-O7 -20°; N5-C6-N8-O9 22°; C6-N8-O9-C10 -109° | 2.3 |
| 4 | C1-C2-O4-N5 177°; C2-O4-N5-C6 75°; O4-N5-C6-O7 -154°; N5-C6-N8-O9 33°; C6-N8-O9-C10 -123° | 6.2 |
| 5 | C1-C2-O4-N5 -179°; C2-O4-N5-C6 -130°; O4-N5-C6-O7 -144°; N5-C6-N8-O9 37°; C6-N8-O9-C10 -127° | 10.2 |

## CC(=O)ONC(=O)N[S@](C)=O

| conformer | shape | relative energy (kJ/mol) |
| --- | --- | --- |
| 1 | C1-C2-O4-N5 176°; C2-O4-N5-C6 -88°; O4-N5-C6-O7 162°; N5-C6-N8-S9 -157°; C6-N8-S9-C10 -81° | 0.0 |
| 2 | C1-C2-O4-N5 -179°; C2-O4-N5-C6 111°; O4-N5-C6-O7 -162°; N5-C6-N8-S9 -172°; C6-N8-S9-C10 -82° | 1.0 |
| 3 | C1-C2-O4-N5 -172°; C2-O4-N5-C6 74°; O4-N5-C6-O7 11°; N5-C6-N8-S9 -161°; C6-N8-S9-C10 -83° | 4.7 |
| 4 | C1-C2-O4-N5 172°; C2-O4-N5-C6 -78°; O4-N5-C6-O7 -6°; N5-C6-N8-S9 -179°; C6-N8-S9-C10 -73° | 6.4 |

19
CC(=O)ONC(=O)N[S@](C)=O conformer 1, 0.0 kJ/mol
C -1.0974 2.2719 1.9685
C 0.1685 1.7950 1.3339
O 0.8494 2.3744 0.5392
O 0.4807 0.5366 1.7945
N 1.6248 -0.0145 1.1714
C 1.3384 -0.7242 -0.0079
O 2.2149 -0.9673 -0.8067
N 0.0448 -1.1423 -0.1481
S -0.2922 -2.4761 -1.1997
C -0.2783 -1.5280 -2.7119
O -1.6935 -2.7834 -0.8966
H -1.9372 1.8678 1.4046
H -1.1299 3.3548 1.9259
H -1.1720 1.9204 2.9931
H 2.2850 0.7299 0.9707
H -0.5718 -1.1260 0.6524
H -1.0499 -0.7660 -2.6345
H 0.7127 -1.0961 -2.8326
H -0.4971 -2.2269 -3.5163

19
CC(=O)ONC(=O)N[S@](C)=O conformer 2, 1.0 kJ/mol
C -2.3130 1.6482 -2.0986
C -1.9394 1.6346 -0.6517
O -2.6710 1.7593 0.2890
O -0.5892 1.4567 -0.5143
N -0.1754 1.4055 0.8440
C 0.2631 0.1294 1.2369
O 0.3286 -0.1597 2.4120
N 0.6997 -0.6818 0.2366
S 1.0604 -2.3324 0.5494
C 2.7039 -2.0626 1.1964
O 1.2186 -2.8940 -0.7966
H -3.2691 2.1469 -2.2115
H -2.4051 0.6194 -2.4437
H -1.5470 2.1411 -2.6896
H -0.9551 1.7063 1.4251
H 0.5707 -0.4516 -0.7370
H 3.2984 -1.5957 0.4151
H 2.6179 -1.4304 2.0780
H 3.1033 -3.0393 1.4606

19
CC(=O)ONC(=O)N[S@](C)=O conformer 3, 4.7 kJ/mol
C -0.7576 -2.1024 -2.8978
C -0.2996 -1.8175 -1.5062
O 0.8263 -1.7679 -1.1010
O -1.3860 -1.6145 -0.6911
N -1.0294 -1.1753 0.5909
C -0.6225 0.1782 0.5634
O -0.7588 0.9104 -0.3857
N -0.0705 0.5735 1.7563
S 0.0157 2.2719 2.0994
C 1.5179 2.5611 1.1796
O 0.3689 2.3009 3.5220
H 0.0724 -2.4927 -3.4749
H -1.1089 -1.1707 -3.3376
H -1.5867 -2.8045 -2.8883
H -0.2830 -1.7717 0.9347
H -0.2781 0.0494 2.5960
H 1.3328 2.3119 0.1371
H 2.2977 1.9414 1.6146
H 1.7494 3.6185 1.2887

19
CC(=O)ONC(=O)N[S@](C)=O conformer 4, 6.4 kJ/mol
C -1.5761 3.4414 0.3335
C -1.1787 2.1301 0.9246
O -0.4862 1.9434 1.8836
O -1.7324 1.1001 0.2052
N -1.2482 -0.1557 0.6000
C 0.0438 -0.3770 0.0635
O 0.5974 0.3585 -0.7164
N 0.5705 -1.5590 0.5064
S 2.1338 -2.0658 0.0206
C 1.7345 -2.5087 -1.6672
O 2.3130 -3.3302 0.7415
H -0.8450 3.6924 -0.4335
H -1.5580 4.2019 1.1062
H -2.5549 3.3785 -0.1315
H -1.2160 -0.1733 1.6158
H -0.0133 -2.2892 0.8893
H 2.6554 -2.8673 -2.1220
H 0.9881 -3.2995 -1.6391
H 1.3724 -1.6206 -2.1806

## CC(=O)ONC(=O)N[SiH3]

| conformer | shape | relative energy (kJ/mol) |
| --- | --- | --- |
| 1 | C1-C2-O4-N5 179°; C2-O4-N5-C6 -111°; O4-N5-C6-O7 162°; N5-C6-N8-Si9 -175° | 0.0 |
| 2 | C1-C2-O4-N5 171°; C2-O4-N5-C6 -77°; O4-N5-C6-O7 -8°; N5-C6-N8-Si9 179° | 3.8 |
| 3 | C1-C2-O4-N5 -171°; C2-O4-N5-C6 -95°; O4-N5-C6-O7 -135°; N5-C6-N8-Si9 176°; hydrogen bond N8-H···O3 2.08 Å | 8.6 |
| 4 | C1-C2-O4-N5 171°; C2-O4-N5-C6 -80°; O4-N5-C6-O7 -2°; N5-C6-N8-Si9 17° | 9.6 |
| 5 | C1-C2-O4-N5 -3°; C2-O4-N5-C6 -121°; O4-N5-C6-O7 -161°; N5-C6-N8-Si9 177° | 11.9 |

17
CC(=O)ONC(=O)N[SiH3] conformer 1, 0.0 kJ/mol
C -1.8957 -1.4836 1.9469
C -0.9823 -0.3019 1.8800
O -1.1650 0.7821 2.3583
O 0.1467 -0.6189 1.1804
N 1.0490 0.4737 1.0588
C 1.1550 0.9591 -0.2569
O 1.6081 2.0688 -0.4497
N 0.8160 0.1113 -1.2628
Si 1.0683 0.6456 -2.9080
H -1.3293 -2.3929 2.1262
H -2.4100 -1.5847 0.9925
H -2.6252 -1.3231 2.7322
H 0.7392 1.2098 1.6885
H 0.4714 -0.7971 -1.0043
H 2.4926 0.8877 -3.1708
H 0.2760 1.8489 -3.1902
H 0.5855 -0.4849 -3.7212

17
CC(=O)ONC(=O)N[SiH3] conformer 2, 3.8 kJ/mol
C -0.4698 -3.2540 -0.6411
C 0.0168 -2.0889 0.1547
O -0.3432 -1.7505 1.2466
O 0.9832 -1.4153 -0.5450
N 1.3427 -0.1992 0.0561
C 0.3540 0.7871 -0.1899
O -0.5825 0.6311 -0.9385
N 0.5909 1.9574 0.4693
Si -0.5369 3.2745 0.2474
H -1.2075 -2.8851 -1.3519
H -0.9343 -3.9745 0.0225
H 0.3447 -3.7047 -1.2002
H 1.4305 -0.3651 1.0547
H 1.4594 2.0465 0.9692
H 0.0046 4.3506 1.0958
H -1.8748 2.8810 0.7055
H -0.5777 3.7091 -1.1552

17
CC(=O)ONC(=O)N[SiH3] conformer 3, 8.6 kJ/mol
C 2.8429 -0.8667 0.9021
C 1.4144 -0.4654 1.1065
O 0.5408 -1.1445 1.5674
O 1.2253 0.7915 0.6210
N -0.0441 1.3587 0.9452
C -1.0433 1.1926 -0.0428
O -1.7495 2.1351 -0.3433
N -1.1994 -0.0564 -0.5462
Si -2.4894 -0.3205 -1.6972
H 3.0204 -1.8027 1.4187
H 3.0258 -0.9974 -0.1630
H 3.5129 -0.0925 1.2653
H 0.1497 2.3473 1.0336
H -0.7504 -0.7993 -0.0309
H -2.2676 0.5113 -2.8865
H -2.3801 -1.7494 -2.0376
H -3.8083 -0.0415 -1.1122

17
CC(=O)ONC(=O)N[SiH3] conformer 4, 9.6 kJ/mol
C 3.2044 1.0437 0.0819
C 1.8989 0.5232 -0.4205
O 1.4076 0.7101 -1.4980
O 1.2972 -0.2431 0.5411
N -0.0184 -0.5985 0.2054
C -0.9077 0.4798 0.4876
O -0.5638 1.5231 0.9786
N -2.1933 0.1262 0.1651
Si -2.8037 -1.4843 -0.1048
H 3.0039 1.9568 0.6403
H 3.6717 0.3294 0.7530
H 3.8498 1.2690 -0.7597
H -0.0313 -0.7985 -0.7930
H -2.8310 0.8945 0.3012
H -4.2363 -1.2948 -0.3793
H -2.1398 -2.0925 -1.2703
H -2.6082 -2.3440 1.0715

## CC(=O)ONC(=O)Nc1ccc(C(F)(F)F)cc1

| conformer | shape | relative energy (kJ/mol) |
| --- | --- | --- |
| 1 | C1-C2-O4-N5 179°; C2-O4-N5-C6 -109°; O4-N5-C6-O7 160°; N5-C6-N8-C9 -175°; C6-N8-C9-C10 -1° | 0.0 |
| 2 | C1-C2-O4-N5 -178°; C2-O4-N5-C6 -112°; O4-N5-C6-O7 161°; N5-C6-N8-C9 -175°; C6-N8-C9-C10 180°; hydrogen bond N5-H···O3 2.06 Å | 0.1 |
| 3 | C1-C2-O4-N5 170°; C2-O4-N5-C6 96°; O4-N5-C6-O7 128°; N5-C6-N8-C9 179°; C6-N8-C9-C10 -8°; hydrogen bond N8-H···O3 1.96 Å | 4.9 |
| 4 | C1-C2-O4-N5 171°; C2-O4-N5-C6 -79°; O4-N5-C6-O7 -2°; N5-C6-N8-C9 -176°; C6-N8-C9-C10 -178° | 5.1 |
| 5 | C1-C2-O4-N5 3°; C2-O4-N5-C6 120°; O4-N5-C6-O7 162°; N5-C6-N8-C9 -175°; C6-N8-C9-C10 -176° | 11.7 |